**Conformers of C[C@H]1CC[C@@H](C=O)CC1, calculated (gas phase, atoms numbered as in the SMILES, hydrogens last, ±0.4 kJ/mol)**

conformer	shape	ΔE (kJ/mol)
1	C4-C5-C6-O7 132°; C1 on C2 equatorial; C6 on C5 axial	0.00
2	C4-C5-C6-O7 1°; C1 on C2 axial; C6 on C5 equatorial	5.44
3	C4-C5-C6-O7 -118°; C1 on C2 equatorial; C6 on C5 axial	10.01
4	C4-C5-C6-O7 6°	22.93
5	C4-C5-C6-O7 119°	23.17